# Computed bond lengths and angles of Nc1cccc(C(=O)CO)c1 (gas phase, atoms numbered as in the SMILES, hydrogens last)

{"bond": "N1-C2", "length_angstrom": 1.392}
{"bond": "C2:C3", "length_angstrom": 1.399}
{"bond": "C3:C4", "length_angstrom": 1.387}
{"bond": "C4:C5", "length_angstrom": 1.390}
{"bond": "C5:C6", "length_angstrom": 1.395}
{"bond": "C6-C7", "length_angstrom": 1.485}
{"bond": "C7=O8", "length_angstrom": 1.217}
{"bond": "C7-C9", "length_angstrom": 1.516}
{"bond": "C9-O10", "length_angstrom": 1.397}
{"bond": "C6:C11", "length_angstrom": 1.393}
{"bond": "C11:C2", "length_angstrom": 1.392}

{"angle": "N1-C2-C3", "value_degrees": 120.5}
{"angle": "N1-C2-C11", "value_degrees": 120.7}
{"angle": "C3-C2-C11", "value_degrees": 118.8}
{"angle": "C2-C3-C4", "value_degrees": 120.6}
{"angle": "C3-C4-C5", "value_degrees": 120.6}
{"angle": "C4-C5-C6", "value_degrees": 119.0}
{"angle": "C5-C6-C7", "value_degrees": 121.5}
{"angle": "C5-C6-C11", "value_degrees": 120.4}
{"angle": "C7-C6-C11", "value_degrees": 118.0}
{"angle": "C6-C7-O8", "value_degrees": 122.0}
{"angle": "C6-C7-C9", "value_degrees": 119.5}
{"angle": "O8-C7-C9", "value_degrees": 118.4}
{"angle": "C7-C9-O10", "value_degrees": 110.7}
{"angle": "C6-C11-C2", "value_degrees": 120.5}